Geometry (calculated, isolated molecules, Å, at the energy minimum):

52
C19H31NO
C -1.207 0.761 -2.656
H -2.891 2.366 1.019
H -3.705 0.225 0.812
H 0.072 -0.430 1.076
H 1.089 -3.082 2.084
H -3.135 0.159 -3.358
C 0.567 -1.621 3.563
C -0.184 0.513 -1.529
C 0.446 -2.205 2.205
H 0.495 2.522 -1.218
H -3.645 1.674 -1.465
H 3.086 -0.645 -1.321
H -2.250 -0.458 0.155
H 1.246 1.406 -3.694
C 1.899 1.045 -2.899
H 1.664 0.963 2.068
C 2.143 -0.342 -0.859
H -0.568 -2.494 1.927
C 1.350 -0.164 5.046
H 2.870 -0.310 2.196
C 0.957 -1.004 1.354
O 0.150 -2.059 4.774
H 1.090 -2.188 -0.430
C 0.639 -1.143 5.668
C 1.802 -0.094 2.300
H -0.574 -0.298 -0.909
H 2.236 1.902 -2.316
H 2.780 0.602 -3.367
C -2.143 1.654 0.667
H 2.588 -2.000 0.439
C 1.701 -1.456 0.103
C -2.561 0.084 -2.432
H -2.390 -0.986 -2.268
H -1.202 3.307 -0.018
H -4.397 0.093 -1.366
C -0.058 1.768 -0.656
C -2.885 0.429 0.120
C 1.193 0.003 -2.028
C -3.440 0.615 -1.297
H -1.547 1.357 1.543
H 0.522 1.545 0.248
H 1.947 -1.773 -3.016
H 0.604 -1.023 -3.865
H 2.373 0.563 -0.292
H -1.362 1.834 -2.774
H 1.831 0.665 5.534
C 0.993 -1.261 -2.876
N -1.349 2.358 -0.330
C 1.294 -0.490 3.651
H 0.298 -1.961 -2.410
H 0.386 -1.320 6.697
H -0.815 0.394 -3.604

Structure: CC(C)(CC[C@@H]1Cc2ccoc2C1)[C@@H]1CCCCCNC1

52
C19H31NO
H 3.142 -1.168 1.302
H 3.175 -0.534 -1.299
H 4.414 -0.338 2.174
H 0.448 2.194 -0.504
C -0.823 -2.165 -2.221
H -3.095 -1.140 0.768
N 1.552 0.380 -0.436
O -0.275 -0.656 -3.790
H -1.571 -2.790 -0.273
C 2.477 0.451 2.569
C -2.595 -0.600 -2.643
C 3.496 -0.179 1.604
H -2.985 2.222 0.685
H -1.583 -0.475 2.783
H -1.830 3.089 1.694
H 0.483 0.165 3.269
C 3.870 0.635 0.362
H -1.481 2.814 -0.014
C 0.510 -2.452 -2.663
C 0.275 1.322 1.488
C 2.947 0.428 -0.836
C -1.910 -2.614 -1.296
C -1.240 1.050 1.253
H 1.184 -3.227 -2.341
H 3.159 1.207 -1.585
H 3.914 1.692 0.633
H -3.543 0.268 -0.179
H 1.649 -1.310 -4.212
H -2.986 0.530 2.428
C -1.410 0.035 0.110
C -1.922 2.369 0.878
C 0.979 0.229 2.300
C -2.917 -1.416 -1.350
H -0.710 -0.788 0.267
C 0.785 -1.509 -3.606
C -2.808 -0.538 -0.098
H -2.376 -3.537 -1.644
H 0.321 2.242 2.086
H -1.098 0.527 -0.814
H -3.288 -0.832 -3.454
C -1.901 0.537 2.535
H 4.880 0.372 0.043
H -2.646 0.476 -2.462
H 1.906 2.228 0.441
C 1.051 1.601 0.189
H 2.683 1.524 2.659
H 0.850 -0.738 1.811
H 2.685 0.032 3.555
C -1.225 -1.092 -2.929
H 0.975 0.087 -1.210
H -1.656 1.186 3.378
H -3.937 -1.796 -1.404

Structure: CC(C)(CC[C@@H]1Cc2ccoc2C1)[C@H]1CCCCCNC1